## Computed bond lengths and angles (isolated molecules, atoms numbered as in the SMILES, hydrogens last)

### CC(C)(C)C(=O)/C=C/[C@H](O)S

| bond | length (Å) |
| --- | --- |
| C1-C2 | 1.532 |
| C2-C3 | 1.522 |
| C2-C4 | 1.532 |
| C2-C5 | 1.526 |
| C5=O6 | 1.216 |
| C5-C7 | 1.492 |
| C7=C8 | 1.334 |
| C8-C9 | 1.489 |
| C9-O10 | 1.403 |
| C9-S11 | 1.827 |
| C1-H12 | 1.091 |
| C1-H13 | 1.090 |
| C1-H14 | 1.089 |
| C3-H15 | 1.088 |
| C3-H16 | 1.088 |
| C3-H17 | 1.090 |
| C4-H18 | 1.090 |
| C4-H19 | 1.090 |
| C4-H20 | 1.089 |
| C7-H21 | 1.080 |
| C8-H22 | 1.083 |
| C9-H23 | 1.095 |
| O10-H24 | 0.960 |
| S11-H25 | 1.339 |

| angle | value (degrees) |
| --- | --- |
| C1-C2-C3 | 109.8 |
| C1-C2-C4 | 109.8 |
| C1-C2-C5 | 108.8 |
| C3-C2-C4 | 109.8 |
| C3-C2-C5 | 109.6 |
| C4-C2-C5 | 109.1 |
| C2-C5-O6 | 121.8 |
| C2-C5-C7 | 117.3 |
| O6-C5-C7 | 120.9 |
| C5-C7-C8 | 120.1 |
| C7-C8-C9 | 124.0 |
| C8-C9-O10 | 109.9 |
| C8-C9-S11 | 110.4 |
| O10-C9-S11 | 112.8 |

### O=[N+]([O-])[C@H]1CC[C@H](c2ccccc2)C[C@@H]1[N+](=O)[O-]

| bond | length (Å) |
| --- | --- |
| O1=N2 | 1.218 |
| N2-O3 | 1.221 |
| N2-C4 | 1.503 |
| C4-C5 | 1.525 |
| C5-C6 | 1.524 |
| C6-C7 | 1.530 |
| C7-C8 | 1.509 |
| C8:C9 | 1.393 |
| C9:C10 | 1.392 |
| C10:C11 | 1.389 |
| C11:C12 | 1.391 |
| C12:C13 | 1.389 |
| C7-C14 | 1.532 |
| C14-C15 | 1.526 |
| C15-N16 | 1.504 |
| N16=O17 | 1.218 |
| N16-O18 | 1.222 |
| C15-C4 | 1.508 |
| C13:C8 | 1.396 |
| C4-H19 | 1.087 |
| C5-H20 | 1.093 |
| C5-H21 | 1.089 |
| C6-H22 | 1.090 |
| C6-H23 | 1.093 |
| C7-H24 | 1.095 |
| C9-H25 | 1.083 |
| C10-H26 | 1.081 |
| C11-H27 | 1.080 |
| C12-H28 | 1.081 |
| C13-H29 | 1.083 |
| C14-H30 | 1.089 |
| C14-H31 | 1.093 |
| C15-H32 | 1.087 |

| angle | value (degrees) |
| --- | --- |
| O1-N2-O3 | 125.7 |
| O1-N2-C4 | 116.1 |
| O3-N2-C4 | 118.1 |
| N2-C4-C5 | 108.1 |
| N2-C4-C15 | 111.4 |
| C5-C4-C15 | 110.2 |
| C4-C5-C6 | 110.0 |
| C5-C6-C7 | 111.5 |
| C6-C7-C8 | 112.2 |
| C6-C7-C14 | 110.2 |
| C8-C7-C14 | 111.1 |
| C7-C8-C9 | 120.4 |
| C7-C8-C13 | 121.0 |
| C9-C8-C13 | 118.6 |

### NCc1cnc(S)nc1

| bond | length (Å) |
| --- | --- |
| N1-C2 | 1.462 |
| C2-C3 | 1.501 |
| C3:C4 | 1.386 |
| C4:N5 | 1.334 |
| N5:C6 | 1.331 |
| C6-S7 | 1.756 |
| C6:N8 | 1.337 |
| N8:C9 | 1.331 |
| C9:C3 | 1.393 |
| N1-H10 | 1.011 |
| N1-H11 | 1.012 |
| C2-H12 | 1.096 |
| C2-H13 | 1.091 |
| C4-H14 | 1.084 |
| S7-H15 | 1.337 |
| C9-H16 | 1.082 |

| angle | value (degrees) |
| --- | --- |
| N1-C2-C3 | 110.2 |
| C2-C3-C4 | 122.7 |
| C2-C3-C9 | 121.9 |
| C4-C3-C9 | 115.4 |
| C3-C4-N5 | 123.2 |
| C4-N5-C6 | 115.6 |
| N5-C6-S7 | 114.6 |
| N5-C6-N8 | 127.1 |
| S7-C6-N8 | 118.3 |
| C6-N8-C9 | 115.6 |
| N8-C9-C3 | 123.0 |